Geometry (computed, gas phase, Å, at the energy minimum):

39
C14H22BrPS
P -2.6094 -0.1300 0.5918
H -0.5736 0.1360 2.2191
C 1.3890 0.2798 -0.6577
H -3.7246 -1.7498 -0.8551
C -2.8340 1.6864 0.4149
H -1.2042 0.0514 -1.3581
C -1.0154 -0.3271 -0.3460
C 0.2568 -1.6525 -2.7431
Br 1.0475 -3.9095 -1.3396
H -4.7893 -0.4234 -0.4123
H 2.5972 -1.3170 -1.4788
H -2.6413 2.0239 -0.6056
C -3.7746 -0.6701 -0.7236
C 2.6223 1.0870 -0.2381
H 1.1145 0.6564 -1.6502
H -0.2168 -1.0749 -4.8839
C -0.6625 -1.8122 -0.4563
S 3.5569 0.4524 1.1761
H 2.3675 2.1341 -0.0719
C 0.1551 0.4892 0.2362
H 2.8205 0.3693 3.3894
H -0.1204 1.5452 0.1437
H 3.3476 1.0639 -1.0529
H 3.1524 2.0366 2.9352
C 0.5565 -1.9938 -1.3587
H 0.7571 1.5554 3.4042
C 0.0011 -1.3337 -3.8777
H -3.5672 -0.1845 -1.6789
H 2.0197 -1.6234 0.1498
C 0.3979 0.2338 1.7312
H 0.9107 -0.7177 1.8890
H -1.4947 -2.3882 -0.8599
C 1.7398 -1.2007 -0.8143
H -2.1762 2.2211 1.0988
H -0.4246 -2.2195 0.5278
H -3.8609 1.9359 0.6807
C 2.6662 1.1171 2.6111
C 1.1766 1.3643 2.4141
H 1.0370 2.2888 1.8497

Structure: C#C[C@@]1(Br)C[C@@H]2CSCCC[C@@H]2[C@H](P(C)C)C1

39
C14H22BrPS
H 0.4445 -1.3830 3.0647
C 0.8049 0.8206 -0.9484
H -1.2388 -1.9024 2.8430
C 0.4342 -0.5581 -0.3927
H 1.8570 -2.5917 -1.8486
H -2.9758 0.0953 -0.2054
C 2.1943 0.8564 -1.5808
H -2.0825 -0.7201 -1.4759
C -0.2432 1.2582 -1.9710
H 3.5915 -0.8517 -0.0457
H 1.0525 -2.1030 0.9184
H 2.3063 1.7635 -2.1769
C -1.7198 2.4837 -0.4351
C -1.9953 0.0121 -0.6698
C -1.7589 3.4402 0.2974
C 2.8250 -1.6126 -0.1856
H -1.7980 4.2720 0.9563
H -0.2753 0.5322 -2.7861
C -2.6757 0.5470 2.3222
H -3.2182 -0.3823 2.1354
H -3.1129 1.3485 1.7320
H -0.8152 -0.7379 4.1099
C -0.5924 -1.0581 3.0917
C 2.7099 -1.9377 -1.6664
C 1.5027 -1.2029 0.4926
H -2.7856 0.8041 3.3759
H -1.2279 -1.5353 0.5543
H 2.9687 0.8890 -0.8182
P -0.8770 0.3822 1.9747
H 1.7257 -0.5432 1.3353
H 0.2910 -1.2091 -1.2643
Br -2.9483 1.6572 -2.7714
H 3.6051 -2.4584 -2.0016
H 0.0137 2.2293 -2.3950
C -0.9350 -0.5057 0.3174
S 2.5620 -0.4734 -2.7509
H 0.8092 1.5392 -0.1206
C -1.6239 1.3400 -1.3308
H 3.2015 -2.5038 0.3198

Structure: C#C[C@@]1(Br)C[C@@H]2CSCCC[C@H]2[C@@H](P(C)C)C1

39
C14H22BrPS
H 1.0374 0.9445 2.5358
C 0.6911 1.0181 1.5066
C 0.6000 0.5008 -2.8366
C -2.2733 0.2497 2.2527
C -1.8311 -0.7063 -3.2646
H 1.8105 -0.2682 -1.2687
C 3.0421 0.8688 0.7634
H -0.8496 -2.2769 -0.3269
H 0.6098 -1.7719 3.6220
S -1.1040 0.9529 -3.2429
C 1.8021 1.6252 0.6543
H -2.3776 -2.4040 -2.1163
H -0.0143 -0.1573 4.0202
P -1.0900 -1.1368 2.0086
C -0.2842 -1.1495 3.6593
H -0.1456 1.7177 1.4823
C 0.9399 0.3938 -1.3439
H 0.1144 -1.9802 -1.7526
H 1.2351 1.2543 -3.3030
H -0.9737 -1.6008 4.3719
C 4.0461 0.2053 0.8375
H 4.9399 -0.3638 0.9085
H 0.4904 2.4390 -0.8255
Br 2.1749 3.4396 1.3519
H -2.6994 -0.8822 -1.3074
H -2.6836 0.5631 1.2926
H -1.2306 -1.3079 -3.9503
H -1.8331 1.1125 2.7525
C -1.9658 -1.4102 -1.9211
C 1.3445 1.7581 -0.7927
H 1.0845 -1.0444 1.0311
C 0.2424 -0.3428 0.9693
C -0.1881 -0.2262 -0.5078
H -1.0236 0.4826 -0.5393
C -0.6706 -1.5534 -1.1212
H 0.7999 -0.4409 -3.3481
H -2.8125 -0.5769 -3.7207
H -3.1003 -0.1177 2.8597
H 2.1461 2.1924 -1.3906

Structure: C#C[C@@]1(Br)C[C@@H]2CSCCC[C@H]2[C@H](P(C)C)C1

25
C9H15P
H 3.0301 -2.7652 -1.1924
H -0.1411 0.7931 2.5065
C -0.2409 -1.6023 -1.0950
C -1.7667 -0.0485 0.0894
C -1.2494 -1.2442 -0.0406
H -0.1185 -0.7606 -1.7814
C 1.1160 -2.0045 -0.5725
C 0.0416 1.6098 1.8100
H -1.5620 -2.0280 0.6414
H 1.6585 -3.3811 -2.1250
H 2.2240 -1.7416 -2.3883
H 2.4469 -2.2102 1.0428
H 0.5663 1.2188 0.9373
H -0.4025 4.4148 0.6083
H -1.7841 4.0436 -0.4210
C -2.2456 1.1595 0.2420
H -0.6294 -2.4291 -1.6991
P -1.5426 2.4119 1.3645
H 0.7723 -1.5441 1.4589
H 0.6686 2.3480 2.3098
C 1.4598 -1.9162 0.7132
C -0.9355 3.6082 0.1052
C 2.0656 -2.5023 -1.6213
H -0.2730 3.1312 -0.6175
H -3.1584 1.4392 -0.2753

Structure: C=C(C)CC=C=CP(C)C

16
C4H10OSi
H 3.9382 0.1781 -0.2290
H -3.1281 -0.6773 1.1913
H 0.4626 1.7822 -1.7928
C -2.1456 -0.9775 1.5678
C 1.8881 -0.2065 -0.6213
H 1.9414 -1.1998 -0.1874
H -1.8839 -0.3354 2.4143
H 3.0059 1.5368 -1.0513
C -1.0400 0.4260 0.0551
O -1.1714 -0.8957 0.5527
H -2.1870 -2.0117 1.8982
Si 0.2726 0.4024 -1.2932
H -0.2055 -0.4589 -2.3934
H -1.9995 0.7874 -0.3392
C 3.0004 0.5376 -0.6332
H -0.7480 1.1124 0.8615

Structure: C=C[SiH2]COC

24
C10H12OS
C 0.8488 0.3329 -1.2694
H 2.8923 2.5239 2.0924
H 3.0509 0.9236 2.8476
C 2.6348 1.4737 2.0019
H -3.4079 0.9122 -1.3527
C 1.3016 -0.3704 -0.1887
H -4.5379 -0.4350 -1.1725
H -2.4561 -2.0514 1.3698
C -2.6031 -0.8028 -0.3388
C -0.5602 0.2505 -1.4271
C 2.7123 -0.4687 0.3141
H 2.7575 -1.1450 1.1692
C -3.0944 -1.5882 0.6294
C 3.2037 0.9117 0.7267
H -4.1542 -1.7856 0.6949
H -1.1016 0.7338 -2.2259
H 3.3738 -0.8420 -0.4653
C -3.5004 -0.1742 -1.3659
S -0.0001 -1.1263 0.6432
H 1.5536 1.3415 2.0281
O 3.9982 1.5180 0.0445
H -3.2400 -0.5126 -2.3693
H 1.5040 0.8903 -1.9225
C -1.1756 -0.5100 -0.4638

Structure: C=C(C)c1ccc(CC(C)=O)s1